Reaction enthalpies from bond strengths, calculated (gas phase, 298.15 K, bond dissociation enthalpies in kJ/mol, machine-learned potential, ±2 kJ/mol):

C#CCC(O)CC#N + N -> N#CCC(N)O + C#CC; broken C-C in C#CCC(O)CC#N 325.9, N-H in N 448.6; formed C-N in N#CCC(N)O 378.3, C-H in C#CC 382.9; ΔH 774.5 - 761.2 = 13.3 kJ/mol